Conformers, calculated (isolated molecules, atoms numbered as in the SMILES, hydrogens last, ±0.1 kcal/mol):

**O=C(O)[C@H]1CC[C@@H]1C(F)F**

conformer	shape	relative energy (kcal/mol)
1	O1-C2-O3-H11 0°; O1-C2-C4-C5 -110°; C6-C7-C8-F9 -53°	0.00
2	O1-C2-O3-H11 0°; O1-C2-C4-C5 -61°; C6-C7-C8-F9 -51°	0.28
3	O1-C2-O3-H11 1°; O1-C2-C4-C5 -87°; C6-C7-C8-F9 -168°	0.85
4	O1-C2-O3-H11 0°; O1-C2-C4-C5 108°; C6-C7-C8-F9 -52°	1.31
5	O1-C2-O3-H11 0°; O1-C2-C4-C5 -86°; C6-C7-C8-F9 73°	1.62

**O=C(O)[C@H]1CC[C@H]1C1CC1**

conformer	shape	relative energy (kcal/mol)
1	O1-C2-O3-H11 -1°; O1-C2-C4-C5 -12°; C6-C7-C8-C9 -97°	0.00
2	O1-C2-O3-H11 0°; O1-C2-C4-C5 0°; C6-C7-C8-C9 24°	0.86
3	O1-C2-O3-H11 0°; O1-C2-C4-C5 152°; C6-C7-C8-C9 -97°	1.28
4	O1-C2-O3-H11 -1°; O1-C2-C4-C5 -160°; C6-C7-C8-C9 -48°	1.79

**O=C(O)[C@H]1CC[C@@H]1C1CCC1**

conformer	shape	relative energy (kcal/mol)
1	O1-C2-O3-H12 0°; O1-C2-C4-C5 -41°; C6-C7-C8-C9 79°	0.00
2	O1-C2-O3-H12 1°; O1-C2-C4-C5 -78°; C6-C7-C8-C9 77°	0.10
3	O1-C2-O3-H12 -1°; O1-C2-C4-C5 -41°; C6-C7-C8-C9 -55°	0.18
4	O1-C2-O3-H12 1°; O1-C2-C4-C5 -95°; C6-C7-C8-C9 177°	0.47

**O=C(O)[C@H]1CC[C@H]1[C@@H]1CO1**

conformer	shape	relative energy (kcal/mol)
1	O1-C2-O3-H11 -4°; O1-C2-C4-C5 -18°; C6-C7-C8-C9 -108°	0.00
2	O1-C2-O3-H11 -5°; O1-C2-C4-C5 -16°; C6-C7-C8-C9 148°	0.81
3	O1-C2-O3-H11 3°; O1-C2-C4-C5 -166°; C6-C7-C8-C9 159°	1.25
4	O1-C2-O3-H11 0°; O1-C2-C4-C5 138°; C6-C7-C8-C9 -100°	1.59
5	O1-C2-O3-H11 -172°; O1-C2-C4-C5 11°; C6-C7-C8-C9 -119°; hydrogen bond O3-H···O10 2.09 Å	2.12

**O=C(O)[C@H]1CC[C@@H]1[C@H]1CO1**

conformer	shape	relative energy (kcal/mol)
1	O1-C2-O3-H11 0°; O1-C2-C4-C5 -22°; C6-C7-C8-C9 -133°	0.00
2	O1-C2-O3-H11 0°; O1-C2-C4-C5 -114°; C6-C7-C8-C9 -136°	0.10
3	O1-C2-O3-H11 -177°; O1-C2-C4-C5 23°; C6-C7-C8-C9 129°; hydrogen bond O3-H···O10 1.87 Å	1.32
4	O1-C2-O3-H11 -1°; O1-C2-C4-C5 -47°; C6-C7-C8-C9 106°	1.57
5	O1-C2-O3-H11 0°; O1-C2-C4-C5 -48°; C6-C7-C8-C9 -141°	2.22

**O=C(O)[C@H]1CC[C@H]1CCO**

conformer	shape	relative energy (kcal/mol)
1	O1-C2-O3-H11 -171°; O1-C2-C4-C5 4°; C6-C7-C8-C9 -170°; C7-C8-C9-O10 -56°; C8-C9-O10-H22 -175°; hydrogen bond O3-H···O10 1.79 Å	0.00
2	O1-C2-O3-H11 -1°; O1-C2-C4-C5 -11°; C6-C7-C8-C9 -74°; C7-C8-C9-O10 -63°; C8-C9-O10-H22 179°	1.14
3	O1-C2-O3-H11 -1°; O1-C2-C4-C5 -16°; C6-C7-C8-C9 -178°; C7-C8-C9-O10 -179°; C8-C9-O10-H22 176°	1.40
4	O1-C2-O3-H11 -2°; O1-C2-C4-C5 -60°; C6-C7-C8-C9 178°; C7-C8-C9-O10 -62°; C8-C9-O10-H22 178°	1.43
5	O1-C2-O3-H11 1°; O1-C2-C4-C5 -16°; C6-C7-C8-C9 -177°; C7-C8-C9-O10 -179°; C8-C9-O10-H22 63°	1.48